**Isomers of C14H23NO4, computed (isolated molecules, 298.15 K, ±0.3 kcal/mol)**

isomer: relative enthalpy (kcal/mol)
- CCO[C@@H]1CC[C@H](NC(=O)[C@H]2C[C@@H](C(=O)OC)C2)C1: 0.0
- CCO[C@@H]1CC[C@@H](NC(=O)[C@H]2C[C@@H](C(=O)OC)C2)C1: 1.8
- CCO[C@@H]1CC[C@H](NC(=O)[C@H]2C[C@H](C(=O)OC)C2)C1: 2.1
- CCO[C@@H]1CC[C@@H](NC(=O)[C@H]2C[C@H](C(=O)OC)C2)C1: 2.9